Effects of one substituent (computed, gas phase, 298.15 K, ±1.8 kJ/mol)

**Deprotonation enthalpy**

substituent: molecule | product | deprotonation enthalpy (kJ/mol)
- trifluoromethyl: FC(F)(F)c1ccn[nH]1 | FC(F)(F)c1ccn[n-]1 | 1418
- chloro: Clc1ccn[nH]1 | Clc1ccn[n-]1 | 1437
- fluoro: Fc1ccn[nH]1 | Fc1ccn[n-]1 | 1441
- acetamido: CC(=O)Nc1ccn[nH]1 | CC(=O)Nc1ccn[n-]1 | 1447
- ethynyl: C#Cc1ccn[nH]1 | C#Cc1ccn[n-]1 | 1448
- hydroxymethyl: OCc1ccn[nH]1 | OCc1ccn[n-]1 | 1450
- methoxy: COc1ccn[nH]1 | COc1ccn[n-]1 | 1469
- ethyl: CCc1ccn[nH]1 | CCc1ccn[n-]1 | 1483

**Hydrogenation of the C=O bond with [H][H]**

substituent: molecule | product | reaction enthalpy (kJ/mol)
- nitro: NC(=O)CC(=O)C[N+](=O)[O-] | NC(=O)CC(O)C[N+](=O)[O-] | -94
- bromo: NC(=O)CC(=O)CBr | NC(=O)CC(O)CBr | -84
- methoxycarbonyl: COC(=O)CC(=O)CC(N)=O | COC(=O)CC(O)CC(N)=O | -83
- phenyl: NC(=O)CC(=O)Cc1ccccc1 | NC(=O)CC(O)Cc1ccccc1 | -72
- 4-methylphenyl: Cc1ccc(CC(=O)CC(N)=O)cc1 | Cc1ccc(CC(O)CC(N)=O)cc1 | -71
- hydroxymethyl: NC(=O)CC(=O)CCO | NC(=O)CC(O)CCO | -69
- tert-butyl: CC(C)(C)CC(=O)CC(N)=O | CC(C)(C)CC(O)CC(N)=O | -63
- trimethylsilyl: C[Si](C)(C)CC(=O)CC(N)=O | C[Si](C)(C)CC(O)CC(N)=O | -48

**Proton affinity**

substituent: molecule | product | proton affinity (kJ/mol)
- cyano: CC(=O)CC#N | CC(=[OH+])CC#N | 769
- chloromethyl: CC(=O)CCCl | CC(=[OH+])CCCl | 825
- ethynyl: C#CCC(C)=O ((2-oxopropyl)acetylene) | C#CCC(C)=[OH+] | 827
- 2-furyl: CC(=O)Cc1ccco1 (2-(2-oxopropyl)furan) | CC(=[OH+])Cc1ccco1 | 848
- dihydroxyboryl: CC(=O)CB(O)O | CC(=[OH+])CB(O)O | 852
- carboxy: CC(=O)CC(=O)O | CC(=[OH+])CC(=O)O | 852
- 4-methylphenyl: CC(=O)Cc1ccc(C)cc1 | CC(=[OH+])Cc1ccc(C)cc1 | 863
- methoxycarbonyl: COC(=O)CC(C)=O | COC(=O)CC(C)=[OH+] | 876